Computed conformers of O=C(C1CCC1)[C@@H]1CS[C@H](O)O[C@H]1C(=O)N[C@@H]1CCO1 (gas phase, atoms numbered as in the SMILES, hydrogens last, ±0.1 kcal/mol)

conformer: shape | ΔE (kcal/mol)
1: O1-C2-C3-C4 -75°; O1-C2-C7-C8 106°; S9-C10-O11-H32 -50°; O12-C13-C14-O15 171°; C13-C14-N16-C17 174°; hydrogen bond O11-H···O1 1.87 Å | 0.00
2: O1-C2-C3-C4 -101°; O1-C2-C7-C8 62°; S9-C10-O11-H32 33°; O12-C13-C14-O15 157°; C13-C14-N16-C17 -174°; C2 on C7 equatorial; O11 on C10 axial; C14 on C13 equatorial | 0.84
3: O1-C2-C3-C4 136°; O1-C2-C7-C8 63°; S9-C10-O11-H32 32°; O12-C13-C14-O15 160°; C13-C14-N16-C17 173°; C2 on C7 equatorial; O11 on C10 axial; C14 on C13 equatorial | 1.79
4: O1-C2-C3-C4 19°; O1-C2-C7-C8 75°; S9-C10-O11-H32 177°; O12-C13-C14-O15 162°; C13-C14-N16-C17 -174°; C2 on C7 equatorial; O11 on C10 axial; C14 on C13 equatorial | 2.50
5: O1-C2-C3-C4 -14°; O1-C2-C7-C8 -90°; S9-C10-O11-H32 35°; O12-C13-C14-O15 164°; C13-C14-N16-C17 -173°; C2 on C7 equatorial; O11 on C10 axial; C14 on C13 equatorial | 2.97